## Reaction thermochemistry (computed, gas phase, 298.15 K, ±3 kJ/mol)

reaction: type | heat of reaction (kJ/mol) | ΔG (kJ/mol)
N#CCC=CCc1ccccc1 + 1,3-butadiene, C=CC=C -> N#CCC1CC=CCC1Cc1ccccc1: Diels-Alder reaction with 1,3-butadiene | -169 | -104
N#CCC=CCc1ccccc1 + methane, C -> C=CCC#N + ethylbenzene, CCc1ccccc1: exchange of groups with methane | 23 | 13
N#CCC=C[N+](=O)[O-] + methane, C -> hydrogen cyanide, C#N + CCC=C[N+](=O)[O-]: exchange of groups with methane | 25 | 24
N#CCC=C[N+](=O)[O-] + 3 hydrogen, [H][H] -> N#CCC=CN + 2 water, O: reduction of the nitro group with hydrogen | -469 | -455
N#CCCC=CBr + 1,3-butadiene, C=CC=C -> N#CCCC1CC=CCC1Br: Diels-Alder reaction with 1,3-butadiene | -182 | -118
N#CCCC=CBr + chlorine, ClCl -> N#CCC(Cl)C=CBr + hydrogen chloride, Cl: chlorination of a saturated carbon | -114 | -112
N#CCCC=Cc1ccc(C(F)(F)F)cc1 + hydrogen chloride, Cl -> N#CCCCC(Cl)c1ccc(C(F)(F)F)cc1: addition of hydrogen chloride to the C=C bond | -52 | -5
N#CCCC=Cc1ccc(C(F)(F)F)cc1 + methane, C -> CC=Cc1ccc(C(F)(F)F)cc1 + CCC#N: exchange of groups with methane | 8 | -3
N#Cc1ccc(C=CCB(O)O)cc1 + nitric acid, O[N+](=O)[O-] -> N#Cc1ccc(C=CCB(O)O)c([N+](=O)[O-])c1 + water, O: nitration of the aromatic ring with nitric acid | -101 | -94
N#Cc1ccc(C=CCB(O)O)cc1 + hydrogen chloride, Cl -> N#Cc1ccc(C(Cl)CCB(O)O)cc1: addition of hydrogen chloride to the C=C bond | -46 | 1
N#Cc1ccc(C=CCS)cc1 + water, O -> NC(=O)c1ccc(C=CCS)cc1: addition of water to the C≡N bond | -73 | -25
N#Cc1ccc(C=CCS)cc1 + methane, C -> C=Cc1ccc(C#N)cc1 + CCS: exchange of groups with methane | 22 | 13
N#Cc1ccc(C=CC[SiH3])cc1 + methane, C -> CC=Cc1ccc(C#N)cc1 + C[SiH3]: exchange of groups with methane | 3 | -3
N#Cc1ccc(C=CC[SiH3])cc1 + water, O -> N#Cc1ccc(CC(O)C[SiH3])cc1: addition of water to the C=C bond | -35 | 14
N#Cc1ccc(CC=CC(F)F)cc1 + methane, C -> C=CCc1ccc(C#N)cc1 + CC(F)F: exchange of groups with methane | 7 | -3
N#Cc1ccc(CC=CC(F)F)cc1 + chlorine, ClCl -> N#Cc1ccc(CC=CC(F)(F)Cl)cc1 + hydrogen chloride, Cl: chlorination of a saturated carbon | -124 | -119